Reaction energies, computed (isolated molecules, 298.15 K, ±0.02 eV)

reaction                                               reaction enthalpy (eV)
OCN1CCOC(Cl)C1 = OCN1C=COCC1 + Cl (hydrogen chloride)  0.522
OCN1CCOC(Cl)C1 = O=CN1CCOC(Cl)C1 + [H][H] (hydrogen)   0.080